**Conformers of CP(C)c1ccc(OCOCc2nnno2)c(S)n1, computed (gas phase, atoms numbered as in the SMILES, hydrogens last, ±0.4 kJ/mol)**

conformer: shape | relative energy (kJ/mol)
1: C1-P2-C4-C5 125°; C6-C7-O8-C9 6°; C7-O8-C9-O10 -73°; O8-C9-O10-C11 -67°; C9-O10-C11-C12 75° | 0.0
2: C1-P2-C4-C5 -127°; C6-C7-O8-C9 7°; C7-O8-C9-O10 -71°; O8-C9-O10-C11 -62°; C9-O10-C11-C12 -87° | 2.8
3: C1-P2-C4-C5 133°; C6-C7-O8-C9 12°; C7-O8-C9-O10 -73°; O8-C9-O10-C11 -61°; C9-O10-C11-C12 -75° | 3.3
4: C1-P2-C4-C5 132°; C6-C7-O8-C9 7°; C7-O8-C9-O10 -71°; O8-C9-O10-C11 -65°; C9-O10-C11-C12 -79° | 3.5
5: C1-P2-C4-C5 75°; C6-C7-O8-C9 3°; C7-O8-C9-O10 -71°; O8-C9-O10-C11 -63°; C9-O10-C11-C12 80° | 4.1